**Conformers (computed, gas phase, atoms numbered as in the SMILES, hydrogens last, ±0.1 kcal/mol)**

**C#C[C@H](NC)OC(=O)[C@@]1(Cl)COC[C@@H](C)C1**

conformer: shape | relative energy (kcal/mol)
- 1: C2-C3-N4-C5 179°; C2-C3-O6-C7 -93°; C3-O6-C7-O8 5°; O6-C7-C9-Cl10 71°; C7 on C9 equatorial; Cl10 on C9 axial; C15 on C14 equatorial | 0.00
- 2: C2-C3-N4-C5 179°; C2-C3-O6-C7 -88°; C3-O6-C7-O8 -3°; O6-C7-C9-Cl10 -76°; C7 on C9 equatorial; Cl10 on C9 axial; C15 on C14 equatorial | 0.73
- 3: C2-C3-N4-C5 54°; C2-C3-O6-C7 -165°; C3-O6-C7-O8 -4°; O6-C7-C9-Cl10 -73°; C7 on C9 equatorial; Cl10 on C9 axial; C15 on C14 equatorial | 3.43
- 4: C2-C3-N4-C5 65°; C2-C3-O6-C7 -81°; C3-O6-C7-O8 2°; O6-C7-C9-Cl10 71°; C7 on C9 equatorial; Cl10 on C9 axial; C15 on C14 equatorial | 4.65
- 5: C2-C3-N4-C5 -59°; C2-C3-O6-C7 -164°; C3-O6-C7-O8 -3°; O6-C7-C9-Cl10 -72° | 4.86

**C=C[C@H](OC(=O)CCN)[N+](=O)[O-]**

- 1: C1-C2-C3-O4 -135°; C2-C3-O4-C5 171°; C3-O4-C5-O6 -4°; O4-C5-C7-C8 174°; C5-C7-C8-N9 -65° | 0.00
- 2: C1-C2-C3-O4 -4°; C2-C3-O4-C5 168°; C3-O4-C5-O6 -4°; O4-C5-C7-C8 -70°; C5-C7-C8-N9 -59° | 0.16
- 3: C1-C2-C3-O4 -4°; C2-C3-O4-C5 168°; C3-O4-C5-O6 -6°; O4-C5-C7-C8 -173°; C5-C7-C8-N9 64° | 0.41
- 4: C1-C2-C3-O4 -133°; C2-C3-O4-C5 171°; C3-O4-C5-O6 -1°; O4-C5-C7-C8 -103°; C5-C7-C8-N9 65° | 0.90
- 5: C1-C2-C3-O4 -3°; C2-C3-O4-C5 167°; C3-O4-C5-O6 -4°; O4-C5-C7-C8 -179°; C5-C7-C8-N9 -177° | 1.22